## Computed bonds broken and formed (isolated molecules, 298.15 K, bond dissociation enthalpies in kJ/mol, from a machine-learned potential, ±3 kJ/mol)

COc1cccc(C(=O)CC(C)C)c1 + Cl (hydrogen chloride) -> CCl (chloromethane) + CC(C)CC(=O)c1cccc(O)c1: ΔH -12.1 kJ/mol
  broken: C-O in COc1cccc(C(=O)CC(C)C)c1 277.3, Cl-H in Cl (hydrogen chloride) 431.1
  formed: C-Cl in CCl (chloromethane) 349.7, O-H in CC(C)CC(=O)c1cccc(O)c1 370.8